Bond lengths and angles, calculated (isolated molecules, atoms numbered as in the SMILES, hydrogens last):

CCN1Cc2ccnnc2[C@@H](CN)C1:

bond: length (Å)
- C1-C2: 1.517
- C2-N3: 1.458
- N3-C4: 1.450
- C4-C5: 1.501
- C5:C6: 1.379
- C6:C7: 1.390
- C7:N8: 1.331
- N8:N9: 1.329
- N9:C10: 1.335
- C10-C11: 1.503
- C11-C12: 1.530
- C12-N13: 1.462
- C11-C14: 1.522
- C14-N3: 1.459
- C10:C5: 1.400

angle: value (degrees)
- C1-C2-N3: 112.8
- C2-N3-C4: 110.2
- C2-N3-C14: 112.4
- C4-N3-C14: 109.2
- N3-C4-C5: 111.4
- C4-C5-C6: 122.6
- C4-C5-C10: 121.0
- C6-C5-C10: 116.4
- C5-C6-C7: 117.7
- C6-C7-N8: 123.6
- C7-N8-N9: 118.9
- N8-N9-C10: 120.4
- N9-C10-C11: 116.1
- N9-C10-C5: 123.0

CC[C@@H]1CCC(=O)[C@@H](C(=O)OC)C1:

bond: length (Å)
- C1-C2: 1.523
- C2-C3: 1.526
- C3-C4: 1.527
- C4-C5: 1.533
- C5-C6: 1.507
- C6=O7: 1.209
- C6-C8: 1.522
- C8-C9: 1.517
- C9=O10: 1.204
- C9-O11: 1.340
- O11-C12: 1.433
- C8-C13: 1.531
- C13-C3: 1.528

angle: value (degrees)
- C1-C2-C3: 114.1
- C2-C3-C4: 112.4
- C2-C3-C13: 110.1
- C4-C3-C13: 109.9
- C3-C4-C5: 111.9
- C4-C5-C6: 110.4
- C5-C6-O7: 123.4
- C5-C6-C8: 114.7
- O7-C6-C8: 121.8
- C6-C8-C9: 112.1
- C6-C8-C13: 110.1
- C9-C8-C13: 110.7
- C8-C9-O10: 125.0
- C8-C9-O11: 111.4

CC[C@@H]1CCC(=O)[C@H](C(=O)OC)C1:

bond: length (Å)
- C1-C2: 1.523
- C2-C3: 1.527
- C3-C4: 1.526
- C4-C5: 1.531
- C5-C6: 1.507
- C6=O7: 1.209
- C6-C8: 1.526
- C8-C9: 1.508
- C9=O10: 1.203
- C9-O11: 1.339
- O11-C12: 1.432
- C8-C13: 1.532
- C13-C3: 1.526

angle: value (degrees)
- C1-C2-C3: 114.3
- C2-C3-C4: 110.5
- C2-C3-C13: 112.0
- C4-C3-C13: 109.9
- C3-C4-C5: 112.2
- C4-C5-C6: 110.6
- C5-C6-O7: 123.3
- C5-C6-C8: 114.2
- O7-C6-C8: 122.4
- C6-C8-C9: 109.2
- C6-C8-C13: 110.1
- C9-C8-C13: 112.2
- C8-C9-O10: 124.8
- C8-C9-O11: 111.0

O=C(O)[C@@H]1CSC[C@H]2[C@@H]([N+](=O)[O-])CC[C@@]12Sc1ncsn1:

bond: length (Å)
- O1=C2: 1.201
- C2-O3: 1.348
- C2-C4: 1.513
- C4-C5: 1.537
- C5-S6: 1.800
- S6-C7: 1.801
- C7-C8: 1.534
- C8-C9: 1.539
- C9-N10: 1.505
- N10=O11: 1.221
- N10-O12: 1.222
- C9-C13: 1.532
- C13-C14: 1.541
- C14-C15: 1.543
- C15-S16: 1.855
- S16-C17: 1.756
- C17:N18: 1.369
- N18:C19: 1.306
- C19:S20: 1.703
- S20:N21: 1.645
- C15-C4: 1.534
- N21:C17: 1.316
- C15-C8: 1.539

angle: value (degrees)
- O1-C2-O3: 122.7
- O1-C2-C4: 126.7
- O3-C2-C4: 110.6
- C2-C4-C5: 107.7
- C2-C4-C15: 112.9
- C5-C4-C15: 113.4
- C4-C5-S6: 112.0
- C5-S6-C7: 96.4
- S6-C7-C8: 114.2
- C7-C8-C9: 110.2
- C7-C8-C15: 112.0
- C9-C8-C15: 101.0
- C8-C9-N10: 109.8
- C8-C9-C13: 106.5

O=C1N[C@@H](c2ccncc2)[C@@H]1[C@H]1CO1:

bond: length (Å)
- O1=C2: 1.201
- C2-N3: 1.369
- N3-C4: 1.464
- C4-C5: 1.497
- C5:C6: 1.391
- C6:C7: 1.390
- C7:N8: 1.335
- N8:C9: 1.336
- C9:C10: 1.389
- C4-C11: 1.565
- C11-C12: 1.495
- C12-C13: 1.463
- C13-O14: 1.436
- C11-C2: 1.541
- O14-C12: 1.428
- C10:C5: 1.391

angle: value (degrees)
- O1-C2-N3: 133.0
- O1-C2-C11: 135.5
- N3-C2-C11: 91.5
- C2-N3-C4: 95.6
- N3-C4-C5: 116.2
- N3-C4-C11: 87.1
- C5-C4-C11: 117.0
- C4-C5-C6: 120.4
- C4-C5-C10: 122.0
- C6-C5-C10: 117.6
- C5-C6-C7: 119.1
- C6-C7-N8: 123.8
- C7-N8-C9: 116.7
- N8-C9-C10: 124.0